Computed tautomers (gas phase, 298.15 K, ±2 kJ/mol):

tautomer A	tautomer B	ΔH (A to B) (kJ/mol)	ΔG (A to B) (kJ/mol)
C=C(O)N1CCN(O)CC1	CC(=O)N1CCN(O)CC1	-97.5	-99.0
C=C(O)N1CCN(S(C)(=O)=O)CC1	CC(=O)N1CCN(S(C)(=O)=O)CC1	-99.7	-101.6
C=C(O)N1CCN(c2ccccc2)CC1	CC(=O)N1CCN(c2ccccc2)CC1	-115.9	-118.7
C=C(O)NN1CCN(Br)CC1	CC(=O)NN1CCN(Br)CC1	-88.8	-92.8
CC(O)=NN1CCN(Br)CC1	CC(=O)NN1CCN(Br)CC1	-16.4	-19.4